Geometry, calculated (isolated molecules, Å, at the energy minimum)

16
C5H7ClO3
H 1.3760 -0.8775 0.0675
Cl -2.1883 0.1358 2.2057
C -0.5664 -0.1103 -0.4802
O -0.4085 -0.3546 -1.8645
H -1.2778 -2.1909 -0.4888
C 1.5719 1.1875 -0.3259
H 0.6589 0.1630 1.2898
H 0.0228 0.4277 -2.2253
H -1.1355 0.8096 -0.3174
H 3.1290 2.1701 -0.0347
H -2.5623 -2.1243 1.5811
C -1.3263 -1.2707 0.0792
O 2.6786 1.4306 0.3936
O 1.2760 1.8405 -1.2979
C -2.0337 -1.2652 1.2025
C 0.7855 0.0286 0.2153

Structure: O=C(O)C[C@@H](O)/C=C\Cl

29
C12H11F3O3
C -1.8730 -0.7917 0.4217
H 0.0356 -0.5777 -1.5175
C -1.1016 -1.7961 0.8544
H 0.7334 1.4827 -2.6895
H -2.8603 1.6725 0.6909
O 0.7214 -2.6268 -0.4057
H 0.6753 -1.9481 2.8978
F -1.0907 4.9710 -2.2482
H -2.9365 -0.8490 0.6250
C -1.4324 0.4127 -0.2997
H 1.6854 -2.6720 -0.4246
C -0.0391 1.5240 -1.9348
H -2.1676 3.7295 -0.4864
H -1.5829 -2.6355 1.3437
C -0.2045 3.9758 -2.3487
C 0.3918 -1.8650 0.7481
H 0.7973 -0.8528 0.6528
C -0.4240 0.3690 -1.2694
C 2.4681 -2.5885 1.9654
C -2.0640 1.6318 -0.0403
C -1.6778 2.7911 -0.6988
H 3.9498 -2.9463 3.0385
F 0.0061 3.7592 -3.6528
C -0.6618 2.7341 -1.6450
H 0.5851 -3.5189 2.1161
O 3.1507 -2.4296 0.9814
O 2.9939 -2.8841 3.1636
C 0.9697 -2.5024 2.0065
F 0.9528 4.4311 -1.8445

Structure: O=C(O)C[C@@H](O)/C=C\c1ccc(C(F)(F)F)cc1